**Deprotonation enthalpies of CC(=O)ON1CCC(N)C1, calculated (isolated molecules, 298.15 K, ±2 kJ/mol)**

ion formed,atom,deprotonation enthalpy (kJ/mol)
[CH2-]C(=O)ON1CCC(N)C1,C,1544.1
CC(=O)ON1CCC([NH-])C1,N,1610.9